## Tautomeric equilibria (calculated, isolated molecules, 298.15 K, from a machine-learned potential, ±0.7 kcal/mol)

| tautomer A | tautomer B | ΔH (A to B) (kcal/mol) | ΔG (A to B) (kcal/mol) |
| --- | --- | --- | --- |
| O=C(Cc1ccc(Cl)cc1)CC(O)B(O)O | OB(O)C(O)C=C(O)Cc1ccc(Cl)cc1 | 10.2 | 10.0 |
| O=C(Cc1ccc(Cl)cc1)CC(O)B(O)O | OB(O)C(O)CC(O)=Cc1ccc(Cl)cc1 | 7.6 | 7.5 |
| O=C(Cc1ccc([N+](=O)[O-])cc1)CC(O)CO | O=[N+]([O-])c1ccc(CC(O)=CC(O)CO)cc1 | 10.0 | 10.1 |
| O=C(Cc1ccc([N+](=O)[O-])cc1)CC(O)CO | O=[N+]([O-])c1ccc(C=C(O)CC(O)CO)cc1 | 6.3 | 6.6 |